Isomers, computed (isolated molecules, 298.15 K, ±1.7 kJ/mol)

C9H19NO2:

| isomer | enthalpy above the lowest of these (kJ/mol) |
| --- | --- |
| COCC/N=C(\CC(C)C)OC | 163 |
| COC(=O)C[C@@H](N)CC(C)(C)C | 29 |
| CC(C)CC(=O)O[C@@H](C)CCN | 13 |
| COCC/C(=N\CC(C)C)OC | 165 |
| CN(C)COC(=O)CC(C)(C)C | 52 |
| CN(C)CC(=O)OCC(C)(C)C | 73 |
| CC(=O)OC[C@@H](N)CC(C)(C)C | 19 |
| CC(=O)NC[C@@H](O)CC(C)(C)C | 0 |

C14H28ClFN2OSi:

| isomer | enthalpy above the lowest of these (kJ/mol) |
| --- | --- |
| C[Si](C)(CF)[C@@H](C[C@@H]1CCN[C@@H]1CN)[C@@H]1COC[C@H]1Cl | 9 |
| C[Si](C)(CF)[C@@H](C[C@H]1CCN[C@@H]1CN)[C@H]1COC[C@@H]1Cl | 0 |
| C[Si](C)(CF)[C@@H](C[C@@H]1CCN[C@@H]1CN)[C@H]1COC[C@@H]1Cl | 12 |
| C[Si](C)(CF)[C@@H](C[C@@H]1CCN[C@@H]1CN)[C@H]1COC[C@H]1Cl | 9 |